Computed conformers (isolated molecules, atoms numbered as in the SMILES, hydrogens last, ±0.4 kJ/mol):

CS(=O)(=O)CNc1cccc(S)c1:

conformer: shape, ΔE (kJ/mol)
1: C1-S2-C5-N6 -71°; S2-C5-N6-C7 82°; C5-N6-C7-C8 -142°; C10-C11-S12-H23 -4°, 0.0
2: C1-S2-C5-N6 -71°; S2-C5-N6-C7 82°; C5-N6-C7-C8 43°; C10-C11-S12-H23 -3°, 0.6
3: C1-S2-C5-N6 -69°; S2-C5-N6-C7 177°; C5-N6-C7-C8 167°; C10-C11-S12-H23 -2°, 5.1
4: C1-S2-C5-N6 69°; S2-C5-N6-C7 -177°; C5-N6-C7-C8 16°; C10-C11-S12-H23 1°, 5.5
5: C1-S2-C5-N6 -69°; S2-C5-N6-C7 178°; C5-N6-C7-C8 165°; C10-C11-S12-H23 177°, 6.0

CS(=O)(=O)c1cccc(NCC(F)(F)F)c1:

1: C1-S2-C5-C6 88°; C8-C9-N10-C11 -168°; C9-N10-C11-C12 80°; N10-C11-C12-F13 177°, 0.0
2: C1-S2-C5-C6 -91°; C8-C9-N10-C11 -162°; C9-N10-C11-C12 -101°; N10-C11-C12-F13 178°, 1.0
3: C1-S2-C5-C6 -87°; C8-C9-N10-C11 -23°; C9-N10-C11-C12 103°; N10-C11-C12-F13 61°, 1.7
4: C1-S2-C5-C6 -87°; C8-C9-N10-C11 19°; C9-N10-C11-C12 78°; N10-C11-C12-F13 58°, 2.0
5: C1-S2-C5-C6 86°; C8-C9-N10-C11 166°; C9-N10-C11-C12 179°; N10-C11-C12-F13 -65°, 2.5